Calculated conformers (gas phase, atoms numbered as in the SMILES, hydrogens last, ±0.4 kJ/mol):

**C#C[C@@H]1C[C@@H](C=C)CCC1=O**

conformer	shape	energy above the lowest (kJ/mol)
1	C4-C5-C6-C7 -119°	0.00
2	C4-C5-C6-C7 120°	1.29
3	C4-C5-C6-C7 -12°	8.52
4	C4-C5-C6-C7 -117°	11.20
5	C4-C5-C6-C7 -113°	18.28

**C#C[C@@H]1C[C@@H](CN)CCC1=O**

conformer	shape	energy above the lowest (kJ/mol)
1	C4-C5-C6-N7 -62°; C5-C6-N7-H19 175°	0.00
2	C4-C5-C6-N7 61°; C5-C6-N7-H19 165°	2.43
3	C4-C5-C6-N7 -171°; C5-C6-N7-H19 68°	15.93
4	C4-C5-C6-N7 67°; C5-C6-N7-H19 161°	17.59
5	C4-C5-C6-N7 -168°; C5-C6-N7-H19 -61°	18.65

**C#C[C@@H]1C[C@H](CN)CCC1=O**

conformer	shape	energy above the lowest (kJ/mol)
1	C4-C5-C6-N7 174°; C5-C6-N7-H19 -71°	0.00
2	C4-C5-C6-N7 63°; C5-C6-N7-H19 -76°	0.51
3	C4-C5-C6-N7 63°; C5-C6-N7-H19 -63°	1.61
4	C4-C5-C6-N7 -62°; C5-C6-N7-H19 61°	3.73
5	C4-C5-C6-N7 170°; C5-C6-N7-H19 -70°	13.32

**C#C[C@@H]1C[C@@H](Cc2ccccc2)CCC1=O**

conformer	shape	energy above the lowest (kJ/mol)
1	C4-C5-C6-C7 -174°; C5-C6-C7-C8 73°	0.00
2	C4-C5-C6-C7 -64°; C5-C6-C7-C8 107°	0.31
3	C4-C5-C6-C7 62°; C5-C6-C7-C8 -90°	3.01

**C#C[C@@H]1C[C@H](Cc2ccccc2)CCC1=O**

conformer	shape	energy above the lowest (kJ/mol)
1	C4-C5-C6-C7 173°; C5-C6-C7-C8 104°	0.00
2	C4-C5-C6-C7 62°; C5-C6-C7-C8 -105°	0.11
3	C4-C5-C6-C7 -62°; C5-C6-C7-C8 89°	3.08

**C#C[C@@H]1C[C@@H](Cl)CCC1=O**

conformer	shape	energy above the lowest (kJ/mol)
1	differs in other angles	0.00
2	differs in other angles	1.82
3	differs in other angles	19.77